Conformers of CO/C=C\[C@H](O)CC(C)=O, calculated (isolated molecules, atoms numbered as in the SMILES, hydrogens last, from a machine-learned potential, ±0.004 eV)

conformer: shape | energy above the lowest (eV)
- 1: C1-O2-C3-C4 167°; C3-C4-C5-O6 -163°; C4-C5-O6-H17 176°; C4-C5-C7-C8 -179°; C5-C7-C8-C9 171°; hydrogen bond O6-H···O10 2.08 Å | 0.000
- 2: C1-O2-C3-C4 162°; C3-C4-C5-O6 -162°; C4-C5-O6-H17 175°; C4-C5-C7-C8 -178°; C5-C7-C8-C9 172°; hydrogen bond O6-H···O10 2.10 Å | 0.000
- 3: C1-O2-C3-C4 -147°; C3-C4-C5-O6 126°; C4-C5-O6-H17 -69°; C4-C5-C7-C8 63°; C5-C7-C8-C9 -163°; hydrogen bond O6-H···O10 2.05 Å | 0.006
- 4: C1-O2-C3-C4 160°; C3-C4-C5-O6 -156°; C4-C5-O6-H17 -68°; C4-C5-C7-C8 63°; C5-C7-C8-C9 -162°; hydrogen bond O6-H···O10 2.05 Å | 0.033